Relaxed molecules: calculated positions (Å); atoms in the order of the SMILES, hydrogens last

C=C[C@H](O/C=C/OC(F)(F)F)C(=C)C

atom x y z
C1 1.280 -2.753 -1.901
C2 0.950 -2.482 -0.641
C3 0.169 -1.282 -0.191
O4 -0.215 -0.553 -1.352
C5 -1.109 0.442 -1.188
C6 -1.705 0.822 -0.058
O7 -2.679 1.822 -0.166
C8 -2.421 2.932 0.547
F9 -2.285 2.677 1.852
F10 -1.304 3.544 0.155
F11 -3.433 3.764 0.388
C12 1.003 -0.444 0.756
C13 0.834 -0.562 2.073
C14 2.035 0.440 0.128
H15 1.854 -3.635 -2.139
H16 0.979 -2.107 -2.710
H17 1.260 -3.136 0.166
H18 -0.735 -1.619 0.330
H19 -1.343 0.938 -2.118
H20 -1.547 0.422 0.929
H21 0.065 -1.201 2.487
H22 1.463 -0.025 2.770
H23 2.666 -0.130 -0.556
H24 2.661 0.899 0.890
H25 1.558 1.228 -0.453

Bonds of each atom but hydrogen, with their lengths:
C1: C2 1.330, H15 1.079, H16 1.078
C2: C1 1.330, C3 1.501, H17 1.084
C3: C2 1.501, O4 1.424, C12 1.515, H18 1.096
O4: C3 1.424, C5 1.348
C5: O4 1.348, C6 1.333, H19 1.080
C6: C5 1.333, O7 1.400, H20 1.077
O7: C6 1.400, C8 1.344
C8: O7 1.344, F9 1.337, F10 1.333, F11 1.320
F9: C8 1.337
F10: C8 1.333
F11: C8 1.320
C12: C3 1.515, C13 1.333, C14 1.497
C13: C12 1.333, H21 1.082, H22 1.082
C14: C12 1.497, H23 1.091, H24 1.088, H25 1.089

Double bonds: C1=C2, C5=C6, C12=C13

Angles: C1–C2–C3 125°, C2–C3–O4 108°, C2–C3–C12 110°, O4–C3–C12 112°, C3–O4–C5 117°, O4–C5–C6 128°, C5–C6–O7 117°, C6–O7–C8 115°, O7–C8–F9 112°, O7–C8–F10 113°, O7–C8–F11 108°, F9–C8–F10 107°, F9–C8–F11 108°, F10–C8–F11 109°, C3–C12–C13 120°, C3–C12–C14 116°, C13–C12–C14 124°

CN(CP(C)C)C(=O)CCC(=O)O

atom x y z
C1 0.845 0.793 2.190
N2 0.966 0.061 0.943
C3 0.844 -1.385 1.008
P4 -0.889 -1.927 1.413
C5 -1.686 -1.569 -0.199
C6 -0.600 -3.733 1.233
C7 0.972 0.658 -0.276
O8 1.009 0.021 -1.321
C9 0.936 2.178 -0.303
C10 0.642 2.660 -1.708
C11 -0.735 2.240 -2.141
O12 -1.618 1.877 -1.404
O13 -0.899 2.348 -3.472
H14 -0.196 0.988 2.454
H15 1.288 0.194 2.983
H16 1.384 1.733 2.137
H17 1.152 -1.790 0.046
H18 1.513 -1.762 1.786
H19 -1.135 -2.010 -1.030
H20 -1.745 -0.492 -0.353
H21 -2.702 -1.962 -0.183
H22 0.023 -4.092 2.052
H23 -0.118 -3.973 0.284
H24 -1.554 -4.256 1.285
H25 0.172 2.543 0.381
H26 1.898 2.569 0.035
H27 0.680 3.750 -1.760
H28 1.360 2.268 -2.424
H29 -1.806 2.074 -3.655

Bonds of each atom but hydrogen, with their lengths:
C1: N2 1.451, H14 1.092, H15 1.088, H16 1.085
N2: C1 1.451, C3 1.453, C7 1.357
C3: N2 1.453, P4 1.860, H17 1.088, H18 1.093
P4: C3 1.860, C5 1.834, C6 1.838
C5: P4 1.834, H19 1.090, H20 1.090, H21 1.089
C6: P4 1.838, H22 1.090, H23 1.091, H24 1.089
C7: N2 1.357, O8 1.224, C9 1.521
O8: C7 1.224
C9: C7 1.521, C10 1.514, H25 1.088, H26 1.092
C10: C9 1.514, C11 1.503, H27 1.092, H28 1.087
C11: C10 1.503, O12 1.206, O13 1.345
O12: C11 1.206
O13: C11 1.345, H29 0.965

Double bonds: C7=O8, C11=O12

Angles: C1–N2–C3 117°, C1–N2–C7 123°, C3–N2–C7 119°, N2–C3–P4 112°, C3–P4–C5 99°, C3–P4–C6 97°, C5–P4–C6 100°, N2–C7–O8 123°, N2–C7–C9 117°, O8–C7–C9 120°, C7–C9–C10 110°, C9–C10–C11 111°, C10–C11–O12 125°, C10–C11–O13 112°, O12–C11–O13 123°

CC(C)CC(=O)C(=O)CC#N

atom x y z
C1 1.296 -0.553 -2.009
C2 1.694 -0.344 -0.553
C3 2.780 -1.332 -0.147
C4 0.492 -0.490 0.370
C5 -0.511 0.620 0.252
O6 -0.355 1.641 -0.380
C7 -1.824 0.441 1.030
O8 -2.030 -0.545 1.689
C9 -2.798 1.598 0.895
C10 -4.028 1.377 1.645
N11 -5.007 1.213 2.235
H12 0.534 0.158 -2.322
H13 2.157 -0.432 -2.665
H14 0.907 -1.563 -2.153
H15 2.081 0.671 -0.443
H16 2.415 -2.358 -0.228
H17 3.651 -1.236 -0.794
H18 3.103 -1.170 0.882
H19 0.797 -0.518 1.421
H20 -0.027 -1.438 0.206
H21 -3.021 1.752 -0.162
H22 -2.310 2.513 1.232

Bonds of each atom but hydrogen, with their lengths:
C1: C2 1.524, H12 1.088, H13 1.089, H14 1.092
C2: C1 1.524, C3 1.523, C4 1.523, H15 1.092
C3: C2 1.523, H16 1.092, H17 1.089, H18 1.091
C4: C2 1.523, C5 1.501, H19 1.095, H20 1.093
C5: C4 1.501, O6 1.211, C7 1.537
O6: C5 1.211
C7: C5 1.537, O8 1.204, C9 1.518
O8: C7 1.204
C9: C7 1.518, C10 1.457, H21 1.091, H22 1.090
C10: C9 1.457, N11 1.155
N11: C10 1.155

Double bonds: C5=O6, C7=O8
Triple bond: C10#N11

Angles: C1–C2–C3 111°, C1–C2–C4 111°, C3–C2–C4 110°, C2–C4–C5 114°, C4–C5–O6 125°, C4–C5–C7 116°, O6–C5–C7 118°, C5–C7–O8 121°, C5–C7–C9 114°, O8–C7–C9 124°, C7–C9–C10 112°, C9–C10–N11 179°

CC(=O)CCO/C=C/C(N)=O

atom x y z
C1 2.206 2.344 2.460
C2 1.523 1.099 1.966
O3 0.670 0.529 2.607
C4 1.976 0.568 0.615
C5 0.895 -0.221 -0.077
O6 -0.083 0.723 -0.505
C7 -1.185 0.224 -1.079
C8 -1.484 -1.063 -1.300
C9 -2.775 -1.368 -1.953
N10 -3.031 -2.701 -2.108
O11 -3.550 -0.516 -2.354
H12 1.914 2.549 3.484
H13 1.922 3.181 1.820
H14 3.288 2.237 2.388
H15 2.840 -0.076 0.799
H16 2.316 1.386 -0.021
H17 0.438 -0.927 0.619
H18 1.281 -0.758 -0.945
H19 -1.877 0.998 -1.380
H20 -0.829 -1.873 -1.015
H21 -3.952 -2.950 -2.420
H22 -2.503 -3.384 -1.599

Bonds of each atom but hydrogen, with their lengths:
C1: C2 1.504, H12 1.084, H13 1.091, H14 1.090
C2: C1 1.504, O3 1.210, C4 1.521
O3: C2 1.210
C4: C2 1.521, C5 1.507, H15 1.093, H16 1.091
C5: C4 1.507, O6 1.425, H17 1.092, H18 1.091
O6: C5 1.425, C7 1.339
C7: O6 1.339, C8 1.340, H19 1.081
C8: C7 1.340, C9 1.479, H20 1.080
C9: C8 1.479, N10 1.366, O11 1.220
N10: C9 1.366, H21 1.004, H22 1.002
O11: C9 1.220

Double bonds: C2=O3, C7=C8, C9=O11

Angles: C1–C2–O3 122°, C1–C2–C4 116°, O3–C2–C4 121°, C2–C4–C5 112°, C4–C5–O6 106°, C5–O6–C7 117°, O6–C7–C8 128°, C7–C8–C9 118°, C8–C9–N10 115°, C8–C9–O11 124°, N10–C9–O11 122°